**Heats of reaction, calculated (isolated molecules, 298.15 K, ±3 kJ/mol)**

reaction: ΔH (kJ/mol), ΔG (kJ/mol)
CN(C)CC(=O)N(C)CCc1ccccc1 + C → CCN(C)C + CN(C=O)CCc1ccccc1: 26, 14
CN(C)CC(=O)N(C)CN(C)C + O → CN(C)CC(=O)O + CNCN(C)C: 23, 18
CN(C)CC(=O)N(C)CS + ClCl → CN(C)CC(=O)N(C)C(S)Cl + Cl: -113, -112
CN(C)CN(C)C(=O)CBr + ClCl → CN(CCl)CN(C)C(=O)CBr + Cl: -134, -129
CN(C)CN(C)C(=O)CC#N + ClCl → CN(C)CN(C)C(=O)C(Cl)C#N + Cl: -84, -81
CN(C)CN(C)C(=O)CC(=O)O + CN → CNC(=O)CC(=O)N(C)CN(C)C + O: -34, -31
CN(C)CN(C)C(=O)CC1CC1 + C → CCC1CC1 + CN(C)CN(C)C=O: 22, 9